# Conformers, calculated (isolated molecules, atoms numbered as in the SMILES, hydrogens last, from a machine-learned potential, ±0.4 kJ/mol)

## Nc1ccc([C@H]2C=C[C@H]([C@@H]3CO3)C=C2)cc1

conformer  shape                                                    relative energy (kJ/mol)
1          H17-N1-C2-C3 -27°; C4-C5-C6-C7 121°; C8-C9-C10-C11 145°  0.0
2          H17-N1-C2-C3 28°; C4-C5-C6-C7 -60°; C8-C9-C10-C11 -96°   1.8
3          H17-N1-C2-C3 27°; C4-C5-C6-C7 -62°; C8-C9-C10-C11 15°    7.8

## Nc1ccc([C@H]2C=C[C@H](CF)C=C2)cc1

conformer  shape                                                    relative energy (kJ/mol)
1          H16-N1-C2-C3 156°; C4-C5-C6-C7 115°; C8-C9-C10-F11 172°  0.0
2          H16-N1-C2-C3 155°; C4-C5-C6-C7 116°; C8-C9-C10-F11 -63°  4.1

## Nc1ccc([C@H]2C=C[C@@H](O)C=C2)cc1

conformer  shape                                                    relative energy (kJ/mol)
1          H15-N1-C2-C3 -156°; C4-C5-C6-C7 -63°; C8-C9-O10-H23 63°  0.0
2          H15-N1-C2-C3 -26°; C4-C5-C6-C7 115°; C8-C9-O10-H23 -62°  6.8

## Nc1ccc([C@H]2C=C[C@H](O)C=C2)cc1

conformer  shape                                                    relative energy (kJ/mol)
1          H15-N1-C2-C3 156°; C4-C5-C6-C7 123°; C8-C9-O10-H23 -63°  0.0
2          H15-N1-C2-C3 28°; C4-C5-C6-C7 -70°; C8-C9-O10-H23 -63°   0.2

## Nc1ccc([C@H]2C=C[C@@H](OC(F)(F)F)C=C2)cc1

conformer  shape                                                                          relative energy (kJ/mol)
1          H19-N1-C2-C3 -27°; C4-C5-C6-C7 -61°; C8-C9-O10-C11 -133°; C9-O10-C11-F12 -57°  0.0
2          H19-N1-C2-C3 -27°; C4-C5-C6-C7 -63°; C8-C9-O10-C11 -117°; C9-O10-C11-F12 -60°  0.2
3          H19-N1-C2-C3 27°; C4-C5-C6-C7 -67°; C8-C9-O10-C11 57°; C9-O10-C11-F12 54°      7.7
4          H19-N1-C2-C3 156°; C4-C5-C6-C7 117°; C8-C9-O10-C11 64°; C9-O10-C11-F12 60°     7.8

## Nc1ccc([C@H]2C=C[C@H](OC(F)(F)F)C=C2)cc1

conformer  shape                                                                         relative energy (kJ/mol)
1          H19-N1-C2-C3 156°; C4-C5-C6-C7 -60°; C8-C9-O10-C11 129°; C9-O10-C11-F12 -64°  0.0
2          H19-N1-C2-C3 156°; C4-C5-C6-C7 116°; C8-C9-O10-C11 118°; C9-O10-C11-F12 60°   0.1
3          H19-N1-C2-C3 26°; C4-C5-C6-C7 115°; C8-C9-O10-C11 -48°; C9-O10-C11-F12 77°    8.2